# Computed deprotonation enthalpies of C=CC(O)C(N)=O (gas phase, 298.15 K, ±0.4 kcal/mol)

ion formed: atom, deprotonation enthalpy (kcal/mol)
C=CC(O)C([NH-])=O: N, 348.9
C=CC([O-])C(N)=O: O, 357.1
C=C[C-](O)C(N)=O: C, 359.7